Calculated positions (bohr), a relaxed molecule. Atoms in the order of the SMILES, hydrogens last

NC(=O)CC[C@H](Cl)c1ccc(N)cc1:

Bonds of each atom but hydrogen, with their lengths:
N1: C2 2.568, H15 1.896, H16 1.892
C2: N1 2.568, O3 2.300, C4 2.866
O3: C2 2.300
C4: C2 2.866, C5 2.870, H17 2.065, H18 2.060
C5: C4 2.870, C6 2.875, H19 2.061, H20 2.061
C6: C5 2.875, Cl7 3.429, C8 2.832, H21 2.053
Cl7: C6 3.429
C8: C6 2.832, C9 2.630, C14 2.634
C9: C8 2.630, C10 2.624, H22 2.045
C10: C9 2.624, C11 2.634, H23 2.045
C11: C10 2.634, N12 2.639, C13 2.641
N12: C11 2.639, H24 1.902, H25 1.901
C13: C11 2.641, C14 2.619, H26 2.045
C14: C8 2.634, C13 2.619, H27 2.045

atom,x (bohr),y (bohr),z (bohr)
N1,2.986,-6.657,-5.408
C2,2.962,-5.048,-3.407
O3,2.692,-5.788,-1.246
C4,3.384,-2.290,-4.062
C5,2.428,-0.534,-2.003
C6,-0.406,-0.693,-1.548
Cl7,-2.070,0.146,-4.426
C8,-1.254,0.943,0.602
C9,-2.053,-0.169,2.848
C10,-2.730,1.294,4.919
C11,-2.630,3.923,4.782
N12,-3.207,5.405,6.888
C13,-1.834,5.047,2.528
C14,-1.156,3.572,0.473
H15,2.651,-8.494,-5.081
H16,2.969,-6.015,-7.188
H17,5.418,-2.031,-4.304
H18,2.498,-1.848,-5.869
H19,3.336,-1.020,-0.218
H20,2.929,1.413,-2.455
H21,-0.940,-2.641,-1.183
H22,-2.139,-2.208,2.983
H23,-3.336,0.393,6.652
H24,-4.388,4.573,8.125
H25,-3.782,7.167,6.467
H26,-1.750,7.086,2.395
H27,-0.579,4.481,-1.266